## Vibrations of ClC[C@H]1O[C@@H]1Cc1ccccc1, C10H11ClO (computed, isolated molecules, harmonic)

Frequencies (harmonic, cm-1): 9, 40, 63, 94, 153, 247, 264, 323, 327, 409, 424, 452, 522, 598, 629, 709, 757, 773, 812, 826, 857, 863, 916, 936, 977, 987, 1006, 1019, 1050, 1052, 1088, 1112, 1130, 1149, 1174, 1200, 1212, 1221, 1228, 1272, 1296, 1317, 1342, 1367, 1381, 1486, 1493, 1495, 1520, 1534, 1634, 1655, 3048, 3096, 3097, 3124, 3133, 3164, 3172, 3177, 3187, 3198, 3208
Zero-point energy: 117.2 kcal/mol
Entropy at 298.15 K (vibrations below 60 cm^-1 counted as 60): 441.7 J/(mol K)
Rotational constants (GHz): 1.270, 0.484, 0.373